Computed conformers (gas phase, atoms numbered as in the SMILES, hydrogens last, ±0.4 kJ/mol)

CS(=O)(=O)c1cccc(OCBr)c1:

conformer: shape | energy above the lowest (kJ/mol)
1: C1-S2-C5-C6 -91°; C8-C9-O10-C11 -177°; C9-O10-C11-Br12 -77° | 0.00
2: C1-S2-C5-C6 90°; C8-C9-O10-C11 5°; C9-O10-C11-Br12 -78° | 3.11
3: C1-S2-C5-C6 -83°; C8-C9-O10-C11 -179°; C9-O10-C11-Br12 75° | 3.87
4: C1-S2-C5-C6 -88°; C8-C9-O10-C11 4°; C9-O10-C11-Br12 -77° | 4.30
5: C1-S2-C5-C6 96°; C8-C9-O10-C11 -69°; C9-O10-C11-Br12 -72° | 9.37

CS(=O)(=O)c1cccc(OCC#N)c1:

1: C1-S2-C5-C6 -93°; C8-C9-O10-C11 179°; C9-O10-C11-C12 -69° | 0.00
2: C1-S2-C5-C6 89°; C8-C9-O10-C11 4°; C9-O10-C11-C12 -73° | 4.30
3: C1-S2-C5-C6 -85°; C8-C9-O10-C11 -178°; C9-O10-C11-C12 180° | 5.71
4: C1-S2-C5-C6 -93°; C8-C9-O10-C11 4°; C9-O10-C11-C12 -73° | 6.06